**Isomers of C13H22F2N2O2, computed (gas phase, 298.15 K, ±0.04 eV)**

{"isomer": "C[C@@]1(NN)CC[C@@H]2CC[C@@]3(F)[C@@H](F)[C@H](O)CCO[C@]213", "enthalpy_above_the_lowest_of_these_ev": 1.453}
{"isomer": "O=C(OC1CNCNC1)[C@@H]1CCC[C@H](C(F)F)CC1", "enthalpy_above_the_lowest_of_these_ev": 0.000}